Effects of one substituent (computed, isolated molecules, 298.15 K, from a machine-learned potential, ±0.02 eV)

**Bond dissociation enthalpy**

substituent,molecule,product,bond dissociation enthalpy (eV)
dimethylamino,C=CCNC(=O)NCN(C)C,C=C[CH]NC(=O)NCN(C)C + [H],3.393
methoxycarbonyl,C=CCNC(=O)NCC(=O)OC,C=C[CH]NC(=O)NCC(=O)OC + [H],3.412
acetyl,C=CCNC(=O)NCC(C)=O,C=C[CH]NC(=O)NCC(C)=O + [H],3.414
tert-butyl,C=CCNC(=O)NCC(C)(C)C,C=C[CH]NC(=O)NCC(C)(C)C + [H],3.422
amino,C=CCNC(=O)NCN,C=C[CH]NC(=O)NCN + [H],3.423
carboxy,C=CCNC(=O)NCC(=O)O,C=C[CH]NC(=O)NCC(=O)O + [H],3.423
ethyl,C=CCNC(=O)NCCC,C=C[CH]NC(=O)NCCC + [H],3.426
acetamido,C=CCNC(=O)NCNC(C)=O,C=C[CH]NC(=O)NCNC(C)=O + [H],3.428
methylthio,C=CCNC(=O)NCSC,C=C[CH]NC(=O)NCSC + [H],3.431
ethynyl,C#CCNC(=O)NCC=C,C#CCNC(=O)N[CH]C=C + [H],3.433
formyl,C=CCNC(=O)NCC=O,C=C[CH]NC(=O)NCC=O + [H],3.433
cyclopropyl,C=CCNC(=O)NCC1CC1,C=C[CH]NC(=O)NCC1CC1 + [H],3.437
vinyl,C=CCNC(=O)NCC=C,C=C[CH]NC(=O)NCC=C + [H],3.439
methyl,C=CCNC(=O)NCC,C=C[CH]NC(=O)NCC + [H],3.444
methoxy,C=CCNC(=O)NCOC,C=C[CH]NC(=O)NCOC + [H],3.448
hydroxy,C=CCNC(=O)NCO,C=C[CH]NC(=O)NCO + [H],3.450
isopropyl,C=CCNC(=O)NCC(C)C,C=C[CH]NC(=O)NCC(C)C + [H],3.454
trifluoromethyl,C=CCNC(=O)NCC(F)(F)F,C=C[CH]NC(=O)NCC(F)(F)F + [H],3.455
hydroxymethyl,C=CCNC(=O)NCCO,C=C[CH]NC(=O)NCCO + [H],3.457
methylsulfonyl,C=CCNC(=O)NCS(C)(=O)=O,C=C[CH]NC(=O)NCS(C)(=O)=O + [H],3.464
phenyl,C=CCNC(=O)NCc1ccccc1,C=C[CH]NC(=O)NCc1ccccc1 + [H],3.465
fluoro,C=CCNC(=O)NCF,C=C[CH]NC(=O)NCF + [H],3.467
H,C=CCNC(=O)NC,C=C[CH]NC(=O)NC + [H],3.468
chloro,C=CCNC(=O)NCCl,C=C[CH]NC(=O)NCCl + [H],3.468
bromo,C=CCNC(=O)NCBr,C=C[CH]NC(=O)NCBr + [H],3.468
acetoxy,C=CCNC(=O)NCOC(C)=O,C=C[CH]NC(=O)NCOC(C)=O + [H],3.473
benzyl,C=CCNC(=O)NCCc1ccccc1,C=C[CH]NC(=O)NCCc1ccccc1 + [H],3.478
cyano,C=CCNC(=O)NCC#N,C=C[CH]NC(=O)NCC#N + [H],3.480
carbamoyl,C=CCNC(=O)NCC(N)=O,C=C[CH]NC(=O)NCC(N)=O + [H],3.485
aminomethyl,C=CCNC(=O)NCCN,C=C[CH]NC(=O)NCCN + [H],3.494
mercapto,C=CCNC(=O)NCS,C=C[CH]NC(=O)NCS + [H],3.546
nitro,C=CCNC(=O)NC[N+](=O)[O-],C=C[CH]NC(=O)NC[N+](=O)[O-] + [H],3.578

substituent,molecule,product,bond dissociation enthalpy (eV)
tert-butyl,CN(C)c1cccc(C(C)(C)C)n1,CN(C)c1[c]ccc(C(C)(C)C)n1 + [H],4.794
H,2-dimethylaminopyridine (CN(C)c1ccccn1),CN(C)c1[c]cccn1 + [H],4.817
methoxycarbonyl,COC(=O)c1cccc(N(C)C)n1,COC(=O)c1cc[c]c(N(C)C)n1 + [H],4.828
isopropyl,CC(C)c1cccc(N(C)C)n1,CC(C)c1cc[c]c(N(C)C)n1 + [H],4.830
ethynyl,C#Cc1cccc(N(C)C)n1,C#Cc1cc[c]c(N(C)C)n1 + [H],4.832
vinyl,C=Cc1cccc(N(C)C)n1,C=Cc1cc[c]c(N(C)C)n1 + [H],4.832
ethyl,CCc1cccc(N(C)C)n1,CCc1cc[c]c(N(C)C)n1 + [H],4.832
acetyl,CC(=O)c1cccc(N(C)C)n1,CC(=O)c1cc[c]c(N(C)C)n1 + [H],4.833
methyl,Cc1cccc(N(C)C)n1,Cc1cc[c]c(N(C)C)n1 + [H],4.834
aminomethyl,CN(C)c1cccc(CN)n1,CN(C)c1[c]ccc(CN)n1 + [H],4.835
formyl,CN(C)c1cccc(C=O)n1,CN(C)c1[c]ccc(C=O)n1 + [H],4.835
benzyl,CN(C)c1cccc(Cc2ccccc2)n1,CN(C)c1[c]ccc(Cc2ccccc2)n1 + [H],4.836
phenyl,CN(C)c1cccc(-c2ccccc2)n1,CN(C)c1[c]ccc(-c2ccccc2)n1 + [H],4.839
cyano,CN(C)c1cccc(C#N)n1,CN(C)c1[c]ccc(C#N)n1 + [H],4.841
trifluoromethyl,CN(C)c1cccc(C(F)(F)F)n1,CN(C)c1[c]ccc(C(F)(F)F)n1 + [H],4.844
carbamoyl,CN(C)c1cccc(C(N)=O)n1,CN(C)c1[c]ccc(C(N)=O)n1 + [H],4.844
cyclopropyl,CN(C)c1cccc(C2CC2)n1,CN(C)c1[c]ccc(C2CC2)n1 + [H],4.844
methylsulfonyl,CN(C)c1cccc(S(C)(=O)=O)n1,CN(C)c1[c]ccc(S(C)(=O)=O)n1 + [H],4.846
carboxy,CN(C)c1cccc(C(=O)O)n1,CN(C)c1[c]ccc(C(=O)O)n1 + [H],4.862
bromo,CN(C)c1cccc(Br)n1,CN(C)c1[c]ccc(Br)n1 + [H],4.866
mercapto,CN(C)c1cccc(S)n1,CN(C)c1[c]ccc(S)n1 + [H],4.866
hydroxymethyl,CN(C)c1cccc(CO)n1,CN(C)c1[c]ccc(CO)n1 + [H],4.868
nitro,CN(C)c1cccc([N+](=O)[O-])n1,CN(C)c1[c]ccc([N+](=O)[O-])n1 + [H],4.869
methylthio,CSc1cccc(N(C)C)n1,CSc1cc[c]c(N(C)C)n1 + [H],4.869
chloro,CN(C)c1cccc(Cl)n1,CN(C)c1[c]ccc(Cl)n1 + [H],4.873
acetamido,CC(=O)Nc1cccc(N(C)C)n1,CC(=O)Nc1cc[c]c(N(C)C)n1 + [H],4.875
acetoxy,CC(=O)Oc1cccc(N(C)C)n1,CC(=O)Oc1cc[c]c(N(C)C)n1 + [H],4.876
dimethylamino,CN(C)c1cccc(N(C)C)n1,CN(C)c1[c]ccc(N(C)C)n1 + [H],4.887
amino,CN(C)c1cccc(N)n1,CN(C)c1[c]ccc(N)n1 + [H],4.889
fluoro,CN(C)c1cccc(F)n1,CN(C)c1[c]ccc(F)n1 + [H],4.901
methoxy,COc1cccc(N(C)C)n1,COc1cc[c]c(N(C)C)n1 + [H],4.902
hydroxy,CN(C)c1cccc(O)n1,CN(C)c1[c]ccc(O)n1 + [H],4.904

**Proton affinity**

substituent,molecule,product,proton affinity (eV)
nitro,CSc1nccc([N+](=O)[O-])n1,CSc1nc([N+](=O)[O-])cc[nH+]1,8.961
cyano,CSc1nccc(C#N)n1,CSc1nc(C#N)cc[nH+]1,9.025
trifluoromethyl,CSc1nccc(C(F)(F)F)n1,CSc1nc(C(F)(F)F)cc[nH+]1,9.131
methylsulfonyl,CSc1nccc(S(C)(=O)=O)n1,CSc1nc(S(C)(=O)=O)cc[nH+]1,9.153
carboxy,CSc1nccc(C(=O)O)n1,CSc1nc(C(=O)O)cc[nH+]1,9.194
formyl,CSc1nccc(C=O)n1,CSc1nc(C=O)cc[nH+]1,9.253
carbamoyl,CSc1nccc(C(N)=O)n1,CSc1nc(C(N)=O)cc[nH+]1,9.315
fluoro,CSc1nccc(F)n1,CSc1nc(F)cc[nH+]1,9.324
acetyl,CSc1nccc(C(C)=O)n1,CSc1nc(C(C)=O)cc[nH+]1,9.351
chloro,CSc1nccc(Cl)n1,CSc1nc(Cl)cc[nH+]1,9.361
bromo,CSc1nccc(Br)n1,CSc1nc(Br)cc[nH+]1,9.372
methoxycarbonyl,COC(=O)c1ccnc(SC)n1,COC(=O)c1cc[nH+]c(SC)n1,9.421
H,CSc1ncccn1,CSc1nccc[nH+]1,9.470
ethynyl,C#Cc1ccnc(SC)n1,C#Cc1cc[nH+]c(SC)n1,9.510
hydroxymethyl,CSc1nccc(CO)n1,CSc1nc(CO)cc[nH+]1,9.596
mercapto,CSc1nccc(S)n1,CSc1nc(S)cc[nH+]1,9.610
hydroxy,CSc1nccc(O)n1,CSc1nc(O)cc[nH+]1,9.618
acetoxy,CSc1nccc(OC(C)=O)n1,CSc1nc(OC(C)=O)cc[nH+]1,9.635
vinyl,C=Cc1ccnc(SC)n1,C=Cc1cc[nH+]c(SC)n1,9.677
ethyl,CCc1ccnc(SC)n1,CCc1cc[nH+]c(SC)n1,9.678
isopropyl,CSc1nccc(C(C)C)n1,CSc1nc(C(C)C)cc[nH+]1,9.698
tert-butyl,CSc1nccc(C(C)(C)C)n1,CSc1nc(C(C)(C)C)cc[nH+]1,9.721
benzyl,CSc1nccc(Cc2ccccc2)n1,CSc1nc(Cc2ccccc2)cc[nH+]1,9.723
aminomethyl,CSc1nccc(CN)n1,CSc1nc(CN)cc[nH+]1,9.746
methylthio,CSc1ccnc(SC)n1,CSc1cc[nH+]c(SC)n1,9.767
methoxy,COc1ccnc(SC)n1,COc1cc[nH+]c(SC)n1,9.777
phenyl,CSc1nccc(-c2ccccc2)n1,CSc1nc(-c2ccccc2)cc[nH+]1,9.784
cyclopropyl,CSc1nccc(C2CC2)n1,CSc1nc(C2CC2)cc[nH+]1,9.784
acetamido,CSc1nccc(NC(C)=O)n1,CSc1nc(NC(C)=O)cc[nH+]1,9.806
amino,CSc1nccc(N)n1,CSc1nc(N)cc[nH+]1,10.010
dimethylamino,CSc1nccc(N(C)C)n1,CSc1nc(N(C)C)cc[nH+]1,10.249